**Computed vibrations (gas phase, harmonic)**

N/C=C/C=C/C=C\S, C6H9NS

Frequencies (harmonic, cm-1): 16, 73, 76, 138, 168, 215, 298, 318, 402, 412, 483, 525, 621, 632, 702, 754, 828, 870, 920, 947, 979, 1001, 1060, 1106, 1191, 1200, 1244, 1296, 1331, 1337, 1361, 1405, 1610, 1654, 1669, 1710, 2731, 3131, 3143, 3148, 3162, 3175, 3212, 3575, 3686
Zero-point energy: 3.689 eV
Entropy at 298.15 K (vibrations below 60 cm^-1 counted as 60): 412.2 J/(mol K)
Rotational constants (GHz): 6.611, 0.484, 0.451

N/C=C/C=C\C=C\S, C6H9NS

Frequencies (harmonic, cm-1): 74, 88, 125, 154, 198, 230, 264, 300, 364, 392, 488, 506, 596, 631, 757, 814, 825, 839, 930, 954, 959, 992, 1029, 1097, 1178, 1222, 1255, 1285, 1314, 1344, 1352, 1457, 1608, 1651, 1665, 1710, 2704, 3145, 3156, 3164, 3169, 3173, 3176, 3573, 3683
Zero-point energy: 3.694 eV
Entropy at 298.15 K (vibrations below 60 cm^-1 counted as 60): 405.5 J/(mol K)
Rotational constants (GHz): 4.908, 0.495, 0.450

N/C=C/C=C\C=C/[N+](=O)[O-], C6H8N2O2

Frequencies (harmonic, cm-1): 37, 47, 92, 124, 184, 202, 269, 341, 353, 395, 466, 500, 523, 560, 676, 709, 812, 816, 824, 845, 929, 953, 982, 1016, 1028, 1087, 1178, 1236, 1253, 1281, 1341, 1346, 1372, 1393, 1463, 1570, 1613, 1657, 1662, 1706, 3148, 3163, 3175, 3179, 3253, 3258, 3592, 3709
Zero-point energy: 3.801 eV
Entropy at 298.15 K (vibrations below 60 cm^-1 counted as 60): 420.9 J/(mol K)
Rotational constants (GHz): 6.189, 0.411, 0.386